Molecules in contact, computed (isolated molecules, best geometry found, against the relaxed molecules far apart, machine-learned potential, ±0.1 kcal/mol)

pair: binding energy (kcal/mol)
Br with C#C: 2.5
CC#CCCO with Cc1ccccc1: 5.0
NC(N)=[NH2+] with Br: 7.3
CC[C@@H](Cl)CN with C: 0.6
C[N+](=O)[O-] with C=CC=O: 6.2
C[C@@H](O)[C@@H](O)Br with c1ccncc1: 9.9
N/N=C/O with CCO: 6.6
O=C(CO)CCl with CC=O: 6.0
O=C(S)CO with C=O: 5.8
C[C@@](N)(O)Cl with Nc1ccccc1: 8.6
O[C@@H](S)CCl with C=C: 3.5
COC with FC(F)F: 4.2